Geometry, computed (gas phase, Å, at the energy minimum):

34
C10H18F2N2O2
C 1.1872 -1.4132 -0.2236
H 0.5298 1.0265 0.6882
H 1.5872 -1.9532 -2.3084
H 1.4935 -3.4029 -1.2827
C -0.3903 0.5329 0.3700
N -2.6296 0.3841 1.1928
C -0.7668 2.9354 -0.4450
H -0.4862 3.2739 0.5606
H -1.2053 -2.0370 1.5261
H -1.3861 4.7422 -1.1732
H 2.9255 -0.3996 0.8170
O -1.1749 -1.3857 -0.8058
H -1.6154 1.1705 -1.3132
C 2.5605 -0.7096 -0.1592
C 1.7721 -2.3516 -1.3081
F -1.9122 -1.3628 3.2554
C -1.2450 0.1589 1.6029
H 3.9611 -1.8195 -1.5530
H 2.5911 0.1422 -0.8416
H 1.0062 -1.9695 0.6935
H -2.8507 -0.3058 0.4734
C 3.1822 -1.9650 -0.8093
H -1.0388 0.8760 2.3994
H 3.5357 -2.6640 -0.0540
C -1.0611 -1.2081 2.2141
H -0.9834 -2.0198 -1.5007
F 0.2029 -1.2843 2.7271
H 0.2404 -0.0784 -1.5539
C -1.3290 1.5406 -0.3242
O -2.5127 1.6197 0.4884
C -0.0113 -0.5773 -0.6069
N -1.7313 3.7943 -1.1182
H 0.1424 2.8896 -1.0483
H -2.5878 3.8204 -0.5797
SMILES: NC[C@@H]1ON[C@@H](C(F)F)[C@H]1[C@H](O)C1CCC1